## Conformers of C#CC[C@@H](O)/C=C/C(F)F, computed (gas phase, atoms numbered as in the SMILES, hydrogens last, ±0.004 eV)

conformer	shape	ΔE (eV)
1	C2-C3-C4-O5 59°; C3-C4-O5-H15 -53°; C3-C4-C6-C7 -118°; C6-C7-C8-F9 -5°	0.000
2	C2-C3-C4-O5 57°; C3-C4-O5-H15 -53°; C3-C4-C6-C7 108°; C6-C7-C8-F9 119°	0.019
3	C2-C3-C4-O5 -59°; C3-C4-O5-H15 52°; C3-C4-C6-C7 -129°; C6-C7-C8-F9 -7°	0.024
4	C2-C3-C4-O5 -59°; C3-C4-O5-H15 52°; C3-C4-C6-C7 114°; C6-C7-C8-F9 118°	0.039
5	C2-C3-C4-O5 57°; C3-C4-O5-H15 -55°; C3-C4-C6-C7 13°; C6-C7-C8-F9 122°	0.047

18
C#CC[C@@H](O)/C=C/C(F)F conformer 1, 0.000 eV
C -1.90 3.42 0.78
C -1.36 2.55 0.15
C -0.68 1.44 -0.53
C 0.16 0.63 0.47
O -0.65 0.12 1.50
C 0.83 -0.50 -0.24
C 0.61 -1.78 0.04
C 1.28 -2.89 -0.69
F 2.04 -2.43 -1.72
F 0.34 -3.72 -1.23
H -2.38 4.21 1.30
H -1.42 0.78 -0.99
H -0.04 1.83 -1.32
H 0.93 1.29 0.88
H -1.14 0.86 1.88
H 1.52 -0.23 -1.03
H -0.07 -2.07 0.82
H 1.93 -3.50 -0.06

18
C#CC[C@@H](O)/C=C/C(F)F conformer 2, 0.019 eV
C 2.37 -3.19 0.28
C 1.66 -2.26 0.59
C 0.78 -1.13 0.87
C 0.18 -0.59 -0.43
O -0.52 -1.60 -1.12
C -0.81 0.50 -0.13
C -0.59 1.79 -0.37
C -1.58 2.83 -0.01
F -1.04 3.71 0.88
F -1.91 3.56 -1.11
H 3.00 -4.01 0.03
H -0.03 -1.46 1.53
H 1.33 -0.34 1.38
H 0.99 -0.19 -1.05
H 0.07 -2.35 -1.22
H -1.74 0.17 0.32
H 0.32 2.14 -0.84
H -2.49 2.42 0.42

18
C#CC[C@@H](O)/C=C/C(F)F conformer 3, 0.024 eV
C -2.04 -1.54 1.43
C -1.08 -0.89 1.76
C 0.13 -0.15 2.09
C 1.08 -0.10 0.88
O 1.44 -1.40 0.47
C 0.50 0.73 -0.23
C 0.39 0.32 -1.49
C -0.19 1.15 -2.57
F -0.72 2.30 -2.09
F -1.19 0.46 -3.19
H -2.91 -2.09 1.16
H -0.12 0.87 2.40
H 0.65 -0.63 2.92
H 2.01 0.37 1.21
H 0.62 -1.89 0.34
H 0.15 1.72 0.04
H 0.75 -0.66 -1.78
H 0.54 1.42 -3.34

18
C#CC[C@@H](O)/C=C/C(F)F conformer 4, 0.039 eV
C -0.18 3.25 -0.10
C 0.44 2.32 -0.55
C 1.19 1.16 -1.01
C 1.22 0.06 0.07
O 1.81 0.54 1.26
C -0.14 -0.50 0.32
C -0.49 -1.75 0.05
C -1.87 -2.25 0.29
F -2.44 -2.65 -0.88
F -1.84 -3.35 1.09
H -0.73 4.09 0.27
H 0.76 0.76 -1.92
H 2.22 1.46 -1.23
H 1.88 -0.74 -0.28
H 1.37 1.36 1.50
H -0.87 0.19 0.75
H 0.20 -2.46 -0.37
H -2.52 -1.51 0.75